# Computed conformers of C#COCn1cc([C@@H](C)[C@@H]2[C@@H]3COC[C@H]3CC[C@H]2C#N)cn1 (gas phase, atoms numbered as in the SMILES, hydrogens last, machine-learned potential, ±0.1 kcal/mol)

| conformer | shape | energy above the lowest (kcal/mol) |
| --- | --- | --- |
| 1 | C2-O3-C4-N5 61°; O3-C4-N5-C6 -86°; C6-C7-C8-C9 -82°; C7-C8-C10-C11 -179°; C8 on C10 axial; C12 on C11 equatorial; C14 on C15 equatorial; C19 on C18 axial | 0.00 |
| 2 | C2-O3-C4-N5 53°; O3-C4-N5-C6 59°; C6-C7-C8-C9 131°; C7-C8-C10-C11 151°; C8 on C10 axial; C12 on C11 equatorial; C14 on C15 equatorial; C19 on C18 axial | 0.25 |
| 3 | C2-O3-C4-N5 66°; O3-C4-N5-C6 68°; C6-C7-C8-C9 -49°; C7-C8-C10-C11 151°; C8 on C10 axial; C12 on C11 equatorial; C14 on C15 equatorial; C19 on C18 axial | 1.37 |
| 4 | C2-O3-C4-N5 71°; O3-C4-N5-C6 -86°; C6-C7-C8-C9 116°; C7-C8-C10-C11 -177°; C8 on C10 axial; C12 on C11 equatorial; C14 on C15 equatorial; C19 on C18 axial | 1.80 |
| 5 | C2-O3-C4-N5 -180°; O3-C4-N5-C6 77°; C6-C7-C8-C9 113°; C7-C8-C10-C11 -178°; C8 on C10 axial; C12 on C11 equatorial; C14 on C15 equatorial; C19 on C18 axial | 3.06 |